**Enthalpies of isomers of C12H20O2 (calculated, gas phase, 298.15 K, machine-learned potential, ±1 kJ/mol)**

isomer: relative enthalpy (kJ/mol)
C=C[C@@H](OC/C=C\C(C)(C)C)C(C)=O: 18.7
C=C[C@@H](OC/C=C/C(C)(C)C)C(C)=O: 0.0